**Conformers of O=S(=O)(N[C@@H]1CC[C@@H]2CCC[C@H]2CNC1)c1ncc[nH]1, calculated (gas phase, atoms numbered as in the SMILES, hydrogens last, machine-learned potential, ±0.004 eV)**

conformer,shape,ΔE (eV)
1,O1-S2-N4-C5 50°; S2-N4-C5-C6 -139°; O1-S2-C16-N17 -166°; hydrogen bond N4-H···N14 2.18 Å,0.000
2,O1-S2-N4-C5 42°; S2-N4-C5-C6 -116°; O1-S2-C16-N17 -64°; hydrogen bond N4-H···N14 2.14 Å,0.039
3,O1-S2-N4-C5 38°; S2-N4-C5-C6 -127°; O1-S2-C16-N17 -59°,0.079
4,O1-S2-N4-C5 171°; S2-N4-C5-C6 -124°; O1-S2-C16-N17 -65°,0.143
5,O1-S2-N4-C5 172°; S2-N4-C5-C6 -121°; O1-S2-C16-N17 -65°,0.155